**Geometry, calculated (gas phase, Å, at the energy minimum)**

19
C5H11NO2
H -0.751 -1.515 -0.646
H 1.757 0.845 -1.154
C 0.933 0.073 0.715
H 0.642 -0.800 -2.641
C -0.461 0.511 1.165
C 0.876 -1.044 -1.600
H -1.147 -1.343 1.708
H 1.684 0.723 1.161
H -0.297 2.486 0.314
H -0.442 0.963 2.161
H 1.150 -0.956 0.996
C 0.903 0.251 -0.815
O -0.032 -1.992 -1.089
N -1.396 -0.610 1.057
H -1.860 1.707 -0.029
C -0.792 1.534 0.092
O -0.302 0.972 -1.109
H 1.871 -1.493 -1.573
H -2.335 -0.312 1.286

Structure: N[C@@H]1CO[C@H](CO)C1

27
C11H13NO2
C 0.923 1.057 1.293
H 0.768 3.466 4.422
H 1.896 1.881 3.010
C 0.515 -0.566 -1.329
O 1.724 -3.052 -2.247
C 0.586 -2.740 -2.545
H -0.842 3.833 4.264
H -0.907 -3.572 -3.815
C 0.199 -1.275 -2.618
O 1.803 -0.674 -0.906
C -1.408 1.555 1.080
H 2.191 -1.450 -1.339
H -2.272 2.764 2.625
C 0.963 1.794 2.467
C -0.179 2.423 2.964
C -1.372 2.292 2.253
H -1.274 -3.653 -2.101
C -0.270 0.918 0.569
H 1.823 0.585 0.934
H -1.386 0.187 -1.128
C -0.405 0.157 -0.670
C -0.472 -3.760 -2.833
H 0.793 -0.836 -3.426
N -0.142 3.114 4.180
H -0.854 -1.156 -2.859
H -2.344 1.466 0.544
H -0.057 -4.762 -2.787

Structure: CC(=O)C/C(O)=C/c1ccc(N)cc1